Computed isomers (gas phase, 298.15 K, ±0.2 kcal/mol):

C14H14N2O:

| isomer | enthalpy above the lowest of these (kcal/mol) |
| --- | --- |
| C[C@@H](c1ccccc1)[C@@H]1Cc2nccnc2O1 | 0.4 |
| C[C@@H](c1ccccc1)[C@H]1Cc2nccnc2O1 | 0.0 |

C10H9F3S:

| isomer | enthalpy above the lowest of these (kcal/mol) |
| --- | --- |
| FC(F)(F)c1cccc(/C=C\CS)c1 | 2.1 |
| FC(F)(F)c1cccc(/C=C/CS)c1 | 0.0 |

C7H12S:

| isomer | enthalpy above the lowest of these (kcal/mol) |
| --- | --- |
| SC/C=C/C1CCC1 | 0.0 |
| SC/C=C\C1CCC1 | 1.4 |

C9H13F3:

| isomer | enthalpy above the lowest of these (kcal/mol) |
| --- | --- |
| C=C[C@@H](CF)C[C@@H](C=C)C(F)F | 0.0 |
| C=C[C@@H](CF)C[C@H](C=C)C(F)F | 0.9 |